Conformers (calculated, gas phase, atoms numbered as in the SMILES, hydrogens last, machine-learned potential, ±0.4 kJ/mol)

CC#C[C@@H]1N[C@H]1C#N

| conformer | shape | energy above the lowest (kJ/mol) |
| --- | --- | --- |
| 1 | differs in other angles | 0.0 |
| 2 | differs in other angles | 1.9 |

CC#C[C@@H]1N[C@@H]1C(C)C

| conformer | shape | energy above the lowest (kJ/mol) |
| --- | --- | --- |
| 1 | N5-C6-C7-C8 79° | 0.0 |
| 2 | N5-C6-C7-C8 77° | 0.0 |
| 3 | N5-C6-C7-C8 79° | 1.3 |
| 4 | N5-C6-C7-C8 -144° | 12.5 |